## Computed enthalpies of isomers of C5H13NO (gas phase, 298.15 K, from a machine-learned potential, ±1.4 kJ/mol)

isomer,relative enthalpy (kJ/mol)
CC(C)[C@](C)(N)O,0
CC(C)C[C@H](N)O,15
CC[C@H](O)CCN,30
CC(C)[C@H](N)CO,35
C[C@H](N)CCCO,40
C[C@H](CO)CCN,44
CC[C@H](O)N(C)C,71
C[C@H](O)CN(C)C,75
CC[C@H](N)COC,82
COCC[C@H](C)N,84
CO[C@H](C)CCN,87
CCC[N+](C)(C)[O-],266